Conformers, computed (gas phase, atoms numbered as in the SMILES, hydrogens last, ±0.004 eV):

CCO[C@@]12CCC[C@@H](/N=N/[C@H]3OCCC[C@@H]3C(C)(C)C)[C@@H]1CCC2:

conformer  shape                                                                                                                                                                                                           ΔE (eV)
1          C1-C2-O3-C4 174°; C2-O3-C4-C5 179°; C7-C8-N9-N10 -167°; N9-N10-C11-O12 135°; C15-C16-C17-C18 157°; O3 on C4 axial; C24 on C4 equatorial; N9 on C8 axial; C22 on C21 axial; N10 on C11 axial; C17 on C16 axial   0.000
2          C1-C2-O3-C4 -176°; C2-O3-C4-C5 64°; C7-C8-N9-N10 -129°; N9-N10-C11-O12 -7°; C15-C16-C17-C18 -174°                                                                                                               0.036
3          C1-C2-O3-C4 -121°; C2-O3-C4-C5 -180°; C7-C8-N9-N10 -165°; N9-N10-C11-O12 140°; C15-C16-C17-C18 60°; O3 on C4 axial; C24 on C4 equatorial; N9 on C8 axial; C22 on C21 axial; N10 on C11 axial; C17 on C16 axial  0.082
4          C1-C2-O3-C4 68°; C2-O3-C4-C5 -90°; C7-C8-N9-N10 -121°; N9-N10-C11-O12 111°; C15-C16-C17-C18 68°                                                                                                                 0.086
5          C1-C2-O3-C4 69°; C2-O3-C4-C5 44°; C7-C8-N9-N10 -162°; N9-N10-C11-O12 152°; C15-C16-C17-C18 176°; O3 on C4 axial; C24 on C4 equatorial; N9 on C8 axial; C22 on C21 axial; N10 on C11 axial; C17 on C16 axial     0.152

CCO/C=C\C(F)F:

conformer  shape                                                   ΔE (eV)
1          C1-C2-O3-C4 180°; C2-O3-C4-C5 -177°; C4-C5-C6-F7 -123°  0.000
2          C1-C2-O3-C4 -76°; C2-O3-C4-C5 166°; C4-C5-C6-F7 -124°   0.008